Computed isomers (gas phase, 298.15 K, ±0.3 kcal/mol):

C11H14BNO2

isomer,ΔH relative to the lowest isomer listed (kcal/mol)
Nc1ccc(/C=C/[C@@H]2C[C@H]2B(O)O)cc1,0.0
Nc1ccc(/C=C/[C@@H]2C[C@@H]2B(O)O)cc1,0.5
Nc1ccc(/C=C\[C@@H]2C[C@H]2B(O)O)cc1,1.5
Nc1ccc(/C=C\[C@@H]2C[C@@H]2B(O)O)cc1,2.8

C16H27N3OP2

isomer,ΔH relative to the lowest isomer listed (kcal/mol)
CP(C)C[P@@](C/C=N/O)c1cccc(CN[C@@H]2CCCN2)c1,0.0
CP(C)C[P@@](C/C=N\O)c1cccc(CN[C@@H]2CCCN2)c1,1.1
CP(C)C[P@@](C/C=N/O)c1cccc(CN[C@H]2CCCN2)c1,2.7
CP(C)C[P@@](C/C=N\O)c1cccc(CN[C@H]2CCCN2)c1,4.2

C12H12F3NOS

isomer,ΔH relative to the lowest isomer listed (kcal/mol)
C=C[C@@H](S/C=C\OC(F)(F)F)c1ccc(N)cc1,0.0
C=C[C@@H](S/C=C/OC(F)(F)F)c1ccc(N)cc1,0.4

C12H14ClNO

isomer,ΔH relative to the lowest isomer listed (kcal/mol)
CN(/C=C/[C@@H]1CO1)Cc1ccc(Cl)cc1,0.0
CN(/C=C\[C@@H]1CO1)Cc1ccc(Cl)cc1,3.4